Conformers, calculated (gas phase, atoms numbered as in the SMILES, hydrogens last, ±0.004 eV):

C#CCNC(=O)[C@@H](N)CC

conformer  shape                                                                                                                     ΔE (eV)
1          C2-C3-N4-C5 -171°; C3-N4-C5-O6 2°; N4-C5-C7-N8 -16°; C5-C7-N8-H16 164°; C5-C7-C9-C10 171°                                 0.000
2          C2-C3-N4-C5 123°; C3-N4-C5-O6 2°; N4-C5-C7-N8 12°; C5-C7-N8-H16 -155°; C5-C7-C9-C10 170°; hydrogen bond N4-H···N8 2.12 Å  0.004
3          C2-C3-N4-C5 158°; C3-N4-C5-O6 3°; N4-C5-C7-N8 -12°; C5-C7-N8-H16 159°; C5-C7-C9-C10 -63°                                  0.005
4          C2-C3-N4-C5 -150°; C3-N4-C5-O6 -3°; N4-C5-C7-N8 12°; C5-C7-N8-H16 88°; C5-C7-C9-C10 170°                                  0.008
5          C2-C3-N4-C5 162°; C3-N4-C5-O6 -1°; N4-C5-C7-N8 -29°; C5-C7-N8-H16 166°; C5-C7-C9-C10 62°                                  0.013

C#CCNC(=O)[C@@H](N)CF

conformer  shape                                                                                       ΔE (eV)
1          C2-C3-N4-C5 174°; C3-N4-C5-O6 -1°; N4-C5-C7-N8 10°; C5-C7-N8-H16 -154°; C5-C7-C9-F10 -73°   0.000
2          C2-C3-N4-C5 158°; C3-N4-C5-O6 1°; N4-C5-C7-N8 -14°; C5-C7-N8-H16 -83°; C5-C7-C9-F10 176°    0.001
3          C2-C3-N4-C5 126°; C3-N4-C5-O6 2°; N4-C5-C7-N8 21°; C5-C7-N8-H16 76°; C5-C7-C9-F10 176°      0.002
4          C2-C3-N4-C5 -122°; C3-N4-C5-O6 -5°; N4-C5-C7-N8 19°; C5-C7-N8-H16 77°; C5-C7-C9-F10 176°    0.009
5          C2-C3-N4-C5 -154°; C3-N4-C5-O6 -3°; N4-C5-C7-N8 20°; C5-C7-N8-H16 -167°; C5-C7-C9-F10 176°  0.010